## Conformers (calculated, gas phase, atoms numbered as in the SMILES, hydrogens last, machine-learned potential, ±0.4 kJ/mol)

### O=[N+]([O-])[C@H]1CCC[C@H]1C1CC1

| conformer | shape | ΔE (kJ/mol) |
| --- | --- | --- |
| 1 | O1-N2-C4-C5 -36°; C7-C8-C9-C10 -87° | 0.00 |
| 2 | O1-N2-C4-C5 148°; C7-C8-C9-C10 -159° | 3.64 |
| 3 | O1-N2-C4-C5 171°; C7-C8-C9-C10 23° | 10.01 |
| 4 | O1-N2-C4-C5 134°; C7-C8-C9-C10 76° | 12.79 |
| 5 | O1-N2-C4-C5 -12°; C7-C8-C9-C10 167° | 21.58 |

### NS(=O)(=O)C(F)(F)[C@]12C[C@H](CCO)CCO[C@H]1[C@H](/C=N\O)C2

| conformer | shape | ΔE (kJ/mol) |
| --- | --- | --- |
| 1 | H23-N1-S2-O3 -177°; N1-S2-C5-F6 -58°; S2-C5-C8-C9 72°; C9-C10-C11-C12 -48°; C10-C11-C12-O13 -58°; hydrogen bond N1-H···O16 1.99 Å | 0.00 |
| 2 | H23-N1-S2-O3 -175°; N1-S2-C5-F6 -65°; S2-C5-C8-C9 68°; C9-C10-C11-C12 -50°; C10-C11-C12-O13 -64°; hydrogen bond N1-H···O16 2.05 Å | 2.42 |
| 3 | H23-N1-S2-O3 -7°; N1-S2-C5-F6 66°; S2-C5-C8-C9 -57°; C9-C10-C11-C12 168°; C10-C11-C12-O13 78° | 7.47 |
| 4 | H23-N1-S2-O3 -6°; N1-S2-C5-F6 67°; S2-C5-C8-C9 -56°; C9-C10-C11-C12 71°; C10-C11-C12-O13 177° | 8.08 |
| 5 | H23-N1-S2-O3 -149°; N1-S2-C5-F6 84°; S2-C5-C8-C9 -52°; C9-C10-C11-C12 86°; C10-C11-C12-O13 -61° | 13.04 |

### NS(=O)(=O)C(F)(F)[C@]12C[C@H](CCO)CCO[C@@H]1[C@H](/C=N/O)C2

| conformer | shape | ΔE (kJ/mol) |
| --- | --- | --- |
| 1 | H23-N1-S2-O3 179°; N1-S2-C5-F6 55°; S2-C5-C8-C9 55°; C9-C10-C11-C12 -76°; C10-C11-C12-O13 73°; hydrogen bond O13-H···O3 1.95 Å | 0.00 |
| 2 | H23-N1-S2-O3 46°; N1-S2-C5-F6 -54°; S2-C5-C8-C9 53°; C9-C10-C11-C12 164°; C10-C11-C12-O13 -58° | 2.29 |
| 3 | H23-N1-S2-O3 -3°; N1-S2-C5-F6 -58°; S2-C5-C8-C9 -73°; C9-C10-C11-C12 156°; C10-C11-C12-O13 176° | 3.29 |
| 4 | H23-N1-S2-O3 45°; N1-S2-C5-F6 171°; S2-C5-C8-C9 174°; C9-C10-C11-C12 54°; C10-C11-C12-O13 55°; hydrogen bond N1-H···N20 2.06 Å | 3.45 |
| 5 | H23-N1-S2-O3 -2°; N1-S2-C5-F6 -59°; S2-C5-C8-C9 -73°; C9-C10-C11-C12 149°; C10-C11-C12-O13 64° | 3.65 |

### NS(=O)(=O)C(F)(F)[C@]12C[C@H](CCO)CCO[C@@H]1[C@@H](/C=N\O)C2

| conformer | shape | ΔE (kJ/mol) |
| --- | --- | --- |
| 1 | H23-N1-S2-O3 -164°; N1-S2-C5-F6 -166°; S2-C5-C8-C9 67°; C9-C10-C11-C12 -80°; C10-C11-C12-O13 67°; hydrogen bond N1-H···O16 1.88 Å; hydrogen bond O13-H···O4 2.03 Å | 0.00 |
| 2 | H23-N1-S2-O3 -146°; N1-S2-C5-F6 -41°; S2-C5-C8-C9 -55°; C9-C10-C11-C12 -70°; C10-C11-C12-O13 83°; hydrogen bond O13-H···O3 2.06 Å | 6.67 |
| 3 | H23-N1-S2-O3 34°; N1-S2-C5-F6 54°; S2-C5-C8-C9 171°; C9-C10-C11-C12 156°; C10-C11-C12-O13 177°; hydrogen bond N1-H···O16 1.96 Å | 13.51 |
| 4 | H23-N1-S2-O3 167°; N1-S2-C5-F6 165°; S2-C5-C8-C9 171°; C9-C10-C11-C12 63°; C10-C11-C12-O13 -73°; hydrogen bond N1-H···O16 1.96 Å | 14.92 |
| 5 | H23-N1-S2-O3 -5°; N1-S2-C5-F6 -55°; S2-C5-C8-C9 56°; C9-C10-C11-C12 -72°; C10-C11-C12-O13 178° | 18.91 |

### C=CC[C@H]1C(=O)N[C@H]1C=C

| conformer | shape | ΔE (kJ/mol) |
| --- | --- | --- |
| 1 | C1-C2-C3-C4 122°; C2-C3-C4-C5 71°; N7-C8-C9-C10 1° | 0.00 |
| 2 | C1-C2-C3-C4 -116°; C2-C3-C4-C5 -176°; N7-C8-C9-C10 -130° | 0.46 |
| 3 | C1-C2-C3-C4 3°; C2-C3-C4-C5 -178°; N7-C8-C9-C10 -127° | 0.87 |
| 4 | C1-C2-C3-C4 -116°; C2-C3-C4-C5 80°; N7-C8-C9-C10 -135° | 4.45 |

### C=CC[C@H]1C(=O)N[C@@H]1C=C

| conformer | shape | ΔE (kJ/mol) |
| --- | --- | --- |
| 1 | C1-C2-C3-C4 -116°; C2-C3-C4-C5 -45°; N7-C8-C9-C10 134° | 0.00 |
| 2 | C1-C2-C3-C4 1°; C2-C3-C4-C5 -174°; N7-C8-C9-C10 132° | 0.56 |
| 3 | C1-C2-C3-C4 116°; C2-C3-C4-C5 -172°; N7-C8-C9-C10 -1° | 1.32 |
| 4 | C1-C2-C3-C4 -119°; C2-C3-C4-C5 -171°; N7-C8-C9-C10 131° | 3.17 |
| 5 | C1-C2-C3-C4 -13°; C2-C3-C4-C5 79°; N7-C8-C9-C10 133° | 5.85 |